## Effects of one substituent, computed (isolated molecules, 298.15 K, ±0.6 kcal/mol)

### Bond dissociation enthalpy

substituent      molecule                        product                                 bond dissociation enthalpy (kcal/mol)
phenyl           O=C(O)c1cccc(NCc2ccccc2)c1      O=C(O)c1cc[c]c(NCc2ccccc2)c1 + [H]      113.0
chloro           O=C(O)c1cccc(NCCl)c1            O=C(O)c1cc[c]c(NCCl)c1 + [H]            112.9
cyano            N#CCNc1cccc(C(=O)O)c1           N#CCNc1[c]ccc(C(=O)O)c1 + [H]           112.5
amino            NCNc1cccc(C(=O)O)c1             NCNc1[c]ccc(C(=O)O)c1 + [H]             112.1
acetamido        CC(=O)NCNc1cccc(C(=O)O)c1       CC(=O)NCNc1[c]ccc(C(=O)O)c1 + [H]       112.2
vinyl            C=CCNc1cccc(C(=O)O)c1           C=CCNc1[c]ccc(C(=O)O)c1 + [H]           112.7
acetoxy          CC(=O)OCNc1cccc(C(=O)O)c1       CC(=O)OCNc1[c]ccc(C(=O)O)c1 + [H]       112.9
fluoro           O=C(O)c1cccc(NCF)c1             O=C(O)c1cc[c]c(NCF)c1 + [H]             113.0
trifluoromethyl  O=C(O)c1cccc(NCC(F)(F)F)c1      O=C(O)c1cc[c]c(NCC(F)(F)F)c1 + [H]      112.2
ethynyl          C#CCNc1cccc(C(=O)O)c1           C#CCNc1[c]ccc(C(=O)O)c1 + [H]           112.7
aminomethyl      NCCNc1cccc(C(=O)O)c1            NCCNc1[c]ccc(C(=O)O)c1 + [H]            113.0
bromo            O=C(O)c1cccc(NCBr)c1            O=C(O)c1cc[c]c(NCBr)c1 + [H]            113.0
isopropyl        CC(C)CNc1cccc(C(=O)O)c1         CC(C)CNc1[c]ccc(C(=O)O)c1 + [H]         112.4
tert-butyl       CC(C)(C)CNc1cccc(C(=O)O)c1      CC(C)(C)CNc1[c]ccc(C(=O)O)c1 + [H]      112.4
formyl           O=CCNc1cccc(C(=O)O)c1           O=CCNc1[c]ccc(C(=O)O)c1 + [H]           112.9
benzyl           O=C(O)c1cccc(NCCc2ccccc2)c1     O=C(O)c1cc[c]c(NCCc2ccccc2)c1 + [H]     112.6
methoxycarbonyl  COC(=O)CNc1cccc(C(=O)O)c1       COC(=O)CNc1[c]ccc(C(=O)O)c1 + [H]       113.3
ethyl            CCCNc1cccc(C(=O)O)c1            CCCNc1[c]ccc(C(=O)O)c1 + [H]            112.9
methylthio       CSCNc1cccc(C(=O)O)c1            CSCNc1[c]ccc(C(=O)O)c1 + [H]            112.6
cyclopropyl      O=C(O)c1cccc(NCC2CC2)c1         O=C(O)c1cc[c]c(NCC2CC2)c1 + [H]         112.8
dimethylamino    CN(C)CNc1cccc(C(=O)O)c1         CN(C)CNc1[c]ccc(C(=O)O)c1 + [H]         113.1
nitro            O=C(O)c1cccc(NC[N+](=O)[O-])c1  O=C(O)c1cc[c]c(NC[N+](=O)[O-])c1 + [H]  112.6
methyl           CCNc1cccc(C(=O)O)c1             CCNc1[c]ccc(C(=O)O)c1 + [H]             112.9
mercapto         O=C(O)c1cccc(NCS)c1             O=C(O)c1cc[c]c(NCS)c1 + [H]             112.5
carbamoyl        NC(=O)CNc1cccc(C(=O)O)c1        NC(=O)CNc1[c]ccc(C(=O)O)c1 + [H]        113.4
hydroxymethyl    O=C(O)c1cccc(NCCO)c1            O=C(O)c1cc[c]c(NCCO)c1 + [H]            112.8
methylsulfonyl   CS(=O)(=O)CNc1cccc(C(=O)O)c1    CS(=O)(=O)CNc1[c]ccc(C(=O)O)c1 + [H]    112.7
carboxy          O=C(O)CNc1cccc(C(=O)O)c1        O=C(O)CNc1[c]ccc(C(=O)O)c1 + [H]        112.8
hydroxy          O=C(O)c1cccc(NCO)c1             O=C(O)c1cc[c]c(NCO)c1 + [H]             112.0
acetyl           CC(=O)CNc1cccc(C(=O)O)c1        CC(=O)CNc1[c]ccc(C(=O)O)c1 + [H]        113.5
methoxy          COCNc1cccc(C(=O)O)c1            COCNc1[c]ccc(C(=O)O)c1 + [H]            113.3
H                CNc1cccc(C(=O)O)c1              CNc1[c]ccc(C(=O)O)c1 + [H]              112.9

substituent      molecule                           product                                    bond dissociation enthalpy (kcal/mol)
amino            NC(=O)c1ccc2cc(N)oc2c1             NC(=O)c1[c]c2oc(N)cc2cc1 + [H]             113.4
dimethylamino    CN(C)c1cc2ccc(C(N)=O)cc2o1         CN(C)c1cc2ccc(C(N)=O)[c]c2o1 + [H]         113.3
methoxy          COc1cc2ccc(C(N)=O)cc2o1            COc1cc2ccc(C(N)=O)[c]c2o1 + [H]            113.4
hydroxymethyl    NC(=O)c1ccc2cc(CO)oc2c1            NC(=O)c1[c]c2oc(CO)cc2cc1 + [H]            113.5
mercapto         NC(=O)c1ccc2cc(S)oc2c1             NC(=O)c1[c]c2oc(S)cc2cc1 + [H]             113.5
methoxycarbonyl  COC(=O)c1cc2ccc(C(N)=O)cc2o1       COC(=O)c1cc2ccc(C(N)=O)[c]c2o1 + [H]       113.5
tert-butyl       CC(C)(C)c1cc2ccc(C(N)=O)cc2o1      CC(C)(C)c1cc2ccc(C(N)=O)[c]c2o1 + [H]      113.2
cyano            N#Cc1cc2ccc(C(N)=O)cc2o1           N#Cc1cc2ccc(C(N)=O)[c]c2o1 + [H]           113.8
carbamoyl        NC(=O)c1ccc2cc(C(N)=O)oc2c1        NC(=O)c1[c]c2oc(C(N)=O)cc2cc1 + [H]        113.7
ethynyl          C#Cc1cc2ccc(C(N)=O)cc2o1           C#Cc1cc2ccc(C(N)=O)[c]c2o1 + [H]           113.4
acetamido        CC(=O)Nc1cc2ccc(C(N)=O)cc2o1       CC(=O)Nc1cc2ccc(C(N)=O)[c]c2o1 + [H]       113.6
hydroxy          NC(=O)c1ccc2cc(O)oc2c1             NC(=O)c1[c]c2oc(O)cc2cc1 + [H]             113.7
vinyl            C=Cc1cc2ccc(C(N)=O)cc2o1           C=Cc1cc2ccc(C(N)=O)[c]c2o1 + [H]           113.4
aminomethyl      NCc1cc2ccc(C(N)=O)cc2o1            NCc1cc2ccc(C(N)=O)[c]c2o1 + [H]            113.3
nitro            NC(=O)c1ccc2cc([N+](=O)[O-])oc2c1  NC(=O)c1[c]c2oc([N+](=O)[O-])cc2cc1 + [H]  114.0
H                NC(=O)c1ccc2ccoc2c1                NC(=O)c1[c]c2occc2cc1 + [H]                113.3
trifluoromethyl  NC(=O)c1ccc2cc(C(F)(F)F)oc2c1      NC(=O)c1[c]c2oc(C(F)(F)F)cc2cc1 + [H]      113.7
isopropyl        CC(C)c1cc2ccc(C(N)=O)cc2o1         CC(C)c1cc2ccc(C(N)=O)[c]c2o1 + [H]         113.0
phenyl           NC(=O)c1ccc2cc(-c3ccccc3)oc2c1     NC(=O)c1[c]c2oc(-c3ccccc3)cc2cc1 + [H]     113.3
chloro           NC(=O)c1ccc2cc(Cl)oc2c1            NC(=O)c1[c]c2oc(Cl)cc2cc1 + [H]            113.6
fluoro           NC(=O)c1ccc2cc(F)oc2c1             NC(=O)c1[c]c2oc(F)cc2cc1 + [H]             113.7
formyl           NC(=O)c1ccc2cc(C=O)oc2c1           NC(=O)c1[c]c2oc(C=O)cc2cc1 + [H]           113.7
acetoxy          CC(=O)Oc1cc2ccc(C(N)=O)cc2o1       CC(=O)Oc1cc2ccc(C(N)=O)[c]c2o1 + [H]       113.6
cyclopropyl      NC(=O)c1ccc2cc(C3CC3)oc2c1         NC(=O)c1[c]c2oc(C3CC3)cc2cc1 + [H]         113.3
methylthio       CSc1cc2ccc(C(N)=O)cc2o1            CSc1cc2ccc(C(N)=O)[c]c2o1 + [H]            113.5
bromo            NC(=O)c1ccc2cc(Br)oc2c1            NC(=O)c1[c]c2oc(Br)cc2cc1 + [H]            113.6
acetyl           CC(=O)c1cc2ccc(C(N)=O)cc2o1        CC(=O)c1cc2ccc(C(N)=O)[c]c2o1 + [H]        113.6
carboxy          NC(=O)c1ccc2cc(C(=O)O)oc2c1        NC(=O)c1[c]c2oc(C(=O)O)cc2cc1 + [H]        113.6
ethyl            CCc1cc2ccc(C(N)=O)cc2o1            CCc1cc2ccc(C(N)=O)[c]c2o1 + [H]            113.3
methyl           Cc1cc2ccc(C(N)=O)cc2o1             Cc1cc2ccc(C(N)=O)[c]c2o1 + [H]             113.3
methylsulfonyl   CS(=O)(=O)c1cc2ccc(C(N)=O)cc2o1    CS(=O)(=O)c1cc2ccc(C(N)=O)[c]c2o1 + [H]    113.9

### Deprotonation enthalpy

substituent      molecule                  product                       deprotonation enthalpy (kcal/mol)
carbamoyl        NC(=O)COC(=O)C(N)F        NC(=O)[CH-]OC(=O)C(N)F        365.3
formyl           NC(F)C(=O)OCC=O           NC(F)C(=O)O[CH-]C=O           351.6
nitro            NC(F)C(=O)OC[N+](=O)[O-]  NC(F)C(=O)O[CH-][N+](=O)[O-]  348.0
carboxy          NC(F)C(=O)OCC(=O)O        NC(F)C(=O)O[CH-]C(=O)O        357.8
methylsulfonyl   CS(=O)(=O)COC(=O)C(N)F    CS(=O)(=O)[CH-]OC(=O)C(N)F    357.6
cyano            N#CCOC(=O)C(N)F           N#C[CH-]OC(=O)C(N)F           358.6
methoxycarbonyl  COC(=O)COC(=O)C(N)F       COC(=O)[CH-]OC(=O)C(N)F       361.0
acetyl           CC(=O)COC(=O)C(N)F        CC(=O)[CH-]OC(=O)C(N)F        355.0